Computed conformers of C#C/C=C/O[C@@H](C=C)[S@@](C)=O (gas phase, atoms numbered as in the SMILES, hydrogens last, ±0.004 eV)

conformer: shape | relative energy (eV)
- 1: C3-C4-O5-C6 179°; C4-O5-C6-C7 161°; O5-C6-C7-C8 2°; O5-C6-S9-C10 -48° | 0.000
- 2: C3-C4-O5-C6 -9°; C4-O5-C6-C7 87°; O5-C6-C7-C8 1°; O5-C6-S9-C10 67° | 0.036
- 3: C3-C4-O5-C6 -11°; C4-O5-C6-C7 87°; O5-C6-C7-C8 4°; O5-C6-S9-C10 -49° | 0.058
- 4: C3-C4-O5-C6 -180°; C4-O5-C6-C7 86°; O5-C6-C7-C8 0°; O5-C6-S9-C10 67° | 0.061